**Bond dissociation enthalpies, computed (isolated molecules, 298.15 K, ±0.02 eV)**

N#CC1CCC(Cl)C1

bond  radicals formed                          bond dissociation enthalpy (eV)
C-C   [C]#N + ClC1C[CH]CC1                     5.089
C-H   N#CC1[CH]CC(Cl)C1 + hydrogen atom ([H])  4.259
C-H   N#CC1[CH]C(Cl)CC1 + hydrogen atom ([H])  4.253
C-H   N#CC1C[CH]C(Cl)C1 + hydrogen atom ([H])  4.172
C-H   N#CC1CC[C](Cl)C1 + hydrogen atom ([H])   4.159
C-H   N#C[C]1CCC(Cl)C1 + hydrogen atom ([H])   3.846
C-Cl  N#CC1C[CH]CC1 + chlorine atom ([Cl])     3.583

C=CC1CC(C(C)(C)C)OC1=O

bond  radicals formed                                     bond dissociation enthalpy (eV)
C-H   [CH]=CC1CC(C(C)(C)C)OC1=O + hydrogen atom ([H])     4.811
C-H   C=[C]C1CC(C(C)(C)C)OC1=O + hydrogen atom ([H])      4.714
C-H   [CH2]C(C)(C)C1CC(C=C)C(=O)O1 + hydrogen atom ([H])  4.442
C-H   C=CC1[CH]C(C(C)(C)C)OC1=O + hydrogen atom ([H])     4.295
C-H   C=CC1C[C](C(C)(C)C)OC1=O + hydrogen atom ([H])      4.171
C-C   vinyl radical ([CH]=C) + CC(C)(C)C1C[CH]C(=O)O1     4.124
C-C   C=CC1CC([C](C)C)OC1=O + methyl radical ([CH3])      3.813
C-C   C=CC1C[CH]OC1=O + tert-butyl radical (C[C](C)C)     3.781
C-H   C=C[C]1CC(C(C)(C)C)OC1=O + hydrogen atom ([H])      3.457

N#Cc1cc(CN)n[nH]1

bond  radicals formed                               bond dissociation enthalpy (eV)
C-C   [C]#N + NCc1c[c][nH]n1                        5.984
C-H   N#Cc1[c]c(CN)n[nH]1 + hydrogen atom ([H])     5.297
N-H   N#CC1=CC(CN)=N[N]1 + hydrogen atom ([H])      4.572
C-C   N#Cc1c[c]n[nH]1 + [CH2]N                      4.449
N-H   N#Cc1cc(C[NH])n[nH]1 + hydrogen atom ([H])    4.347
C-H   N#Cc1cc([CH]N)n[nH]1 + hydrogen atom ([H])    3.512
C-N   [CH2]c1cc(C#N)[nH]n1 + amino radical ([NH2])  3.298

C=C(O)CCC(C)=O

bond  radicals formed                           bond dissociation enthalpy (eV)
C-H   [CH]=C(O)CCC(C)=O + hydrogen atom ([H])   4.987
C-O   C=[C]CCC(C)=O + hydroxyl radical ([OH])   4.845
C-C   C=[C]O + [CH2]CC(C)=O                     4.505
C-H   [CH2]C(=O)CCC(=C)O + hydrogen atom ([H])  4.184
C-H   C=C(O)C[CH]C(C)=O + hydrogen atom ([H])   3.975
C-H   C=C(O)[CH]CC(C)=O + hydrogen atom ([H])   3.932
C-C   C=C(O)CC[C]=O + methyl radical ([CH3])    3.744
C-C   [CH2]CC(=C)O + acetyl radical (C[C]=O)    3.740
O-H   C=C([O])CCC(C)=O + hydrogen atom ([H])    3.684
C-C   [CH2]C(=C)O + [CH2]C(C)=O                 3.218